# Calculated proton affinities (gas phase, 298.15 K, ±2 kJ/mol)

## C=CC1CCCC(C(=O)Cc2nn[nH]n2)CC1

ion formed: atom, proton affinity (kJ/mol)
- C=CC1CCCC(C(=O)Cc2n[nH]n[nH+]2)CC1: N, 900.9
- C=CC1CCCC(C(=[OH+])Cc2nn[nH]n2)CC1: O, 884.8
- C=CC1CCCC(C(=O)Cc2nn[nH][nH+]2)CC1: N, 850.3
- C=CC1CCCC(C(=O)Cc2n[nH][nH+]n2)CC1: N, 808.3

## N#Cc1ncn[nH]1

- N#Cc1[nH]nc[nH+]1: N, 825.6
- N#Cc1nc[nH+][nH]1: N, 785.0
- [NH+]#Cc1ncn[nH]1: N, 740.3

## C=C(C)C(=O)CCC(=O)Cl

- C=C(C)C(=[OH+])CCC(=O)Cl: O, 854.3